Enthalpies of isomers of C9H14N2 (calculated, isolated molecules, 298.15 K, ±0.5 kcal/mol)

isomer	ΔH relative to the lowest isomer listed (kcal/mol)
CCc1ncc(C(C)C)cn1	0.0
NCCCc1cccc(N)c1	0.4